Enthalpies of isomers, computed (isolated molecules, 298.15 K):

C17H21NOS (±1.3 kJ/mol)

| isomer | relative enthalpy (kJ/mol) |
| --- | --- |
| C#C[C@@H]1SCC[C@@H]2[C@@H](CC(=O)c3ccc[nH]3)CCC[C@@H]21 | 27.3 |
| C#C[C@@H]1SCC[C@@H]2[C@H](CC(=O)c3ccc[nH]3)CCC[C@H]21 | 9.1 |
| C#C[C@@H]1SCC[C@H]2[C@@H](CC(=O)c3ccc[nH]3)CCC[C@@H]21 | 2.0 |
| C#C[C@@H]1SCC[C@H]2[C@@H](CC(=O)c3ccc[nH]3)CCC[C@H]21 | 0.0 |

C7H15O3PS (±0.9 kJ/mol)

| isomer | relative enthalpy (kJ/mol) |
| --- | --- |
| CP(C)CC(=O)C[C@@H](O)[S@](C)=O | 5.7 |
| CP(C)CC(=O)C[C@@H](O)[S@@](C)=O | 0.0 |

C9H7N (±1.9 kJ/mol)

| isomer | relative enthalpy (kJ/mol) |
| --- | --- |
| C#Cc1ncccc1C=C | 247.4 |
| C#Cc1ccc(C=C)cn1 | 245.9 |
| C#Cc1ccncc1C=C | 244.5 |
| C#Cc1cnccc1C=C | 241.3 |
| C#C/C=C/c1ccncc1 | 239.3 |
| C#Cc1cccnc1C=C | 234.9 |
| C#Cc1ccc(C=C)nc1 | 233.8 |
| c1ccc2ncccc2c1 | 0.0 |

C5H11N3O3SSi (±2 kJ/mol)

| isomer | relative enthalpy (kJ/mol) |
| --- | --- |
| C[Si](C)(C)CS(=O)(=O)c1nnon1 | 118.9 |
| C[Si](C)(C)c1nnoc1S(N)(=O)=O | 0.0 |

C5H8O3S (±0.8 kJ/mol)

| isomer | relative enthalpy (kJ/mol) |
| --- | --- |
| O=C(C[C@@H]1CO1)[C@H](O)S | 0.6 |
| O=C(C[C@@H]1CO1)[C@@H](O)S | 0.0 |

C13H19N3O2 (±1.2 kJ/mol)

| isomer | relative enthalpy (kJ/mol) |
| --- | --- |
| C[C@@H](c1ccc(CC[C@@H](O)C(N)=O)nn1)C1CC1 | 0.1 |
| C[C@@H](c1ccc(CC[C@H](O)C(N)=O)nn1)C1CC1 | 0.0 |

C15H17N3O2 (±1.3 kJ/mol)

| isomer | relative enthalpy (kJ/mol) |
| --- | --- |
| O=C(N[C@@H]1CCC[C@H]2CC[C@@H]21)c1ccc2onnc2c1 | 23.2 |
| O=C(N[C@@H]1CCC[C@@H]2CC[C@H]21)c1ccc2onnc2c1 | 19.9 |
| O=C(N[C@@H]1CCC[C@@H]2CC[C@@H]21)c1ccc2onnc2c1 | 0.3 |
| O=C(N[C@@H]1CCC[C@H]2CC[C@H]21)c1ccc2onnc2c1 | 0.0 |

C11H19NO2 (±1 kJ/mol)

| isomer | relative enthalpy (kJ/mol) |
| --- | --- |
| CC(C)[C@@H]1C(=O)NC(=O)[C@@H]1C(C)(C)C | 25.0 |
| CC(C)[C@@H]1C(=O)NC(=O)[C@H]1C(C)(C)C | 0.0 |